Computed conformers (isolated molecules, atoms numbered as in the SMILES, hydrogens last, from a machine-learned potential, ±0.004 eV):

N#C[C@@]12CC[C@H](NC(=O)Nc3nnsn3)C[C@@H](F)[C@@H]1[C@@H](F)N2

conformer  shape                                                                                                     relative energy (eV)
1          C5-C6-N7-C8 74°; C6-N7-C8-O9 3°; N7-C8-N10-C11 5°; C8-N10-C11-N12 176°; hydrogen bond N7-H···N15 1.98 Å   0.000
2          C5-C6-N7-C8 157°; C6-N7-C8-O9 -2°; N7-C8-N10-C11 -2°; C8-N10-C11-N12 2°; hydrogen bond N7-H···N12 1.97 Å  0.106
3          C5-C6-N7-C8 76°; C6-N7-C8-O9 0°; N7-C8-N10-C11 0°; C8-N10-C11-N12 -179°; hydrogen bond N7-H···N15 1.98 Å  0.134
4          C5-C6-N7-C8 105°; C6-N7-C8-O9 3°; N7-C8-N10-C11 2°; C8-N10-C11-N12 1°; hydrogen bond N7-H···N12 1.96 Å    0.171
5          C5-C6-N7-C8 75°; C6-N7-C8-O9 0°; N7-C8-N10-C11 2°; C8-N10-C11-N12 178°; hydrogen bond N7-H···N15 2.00 Å   0.186

N#C[C@@]12CC[C@@H]([N+](=O)[O-])CO[C@@H]1CC2

conformer  shape              relative energy (eV)
1          C5-C6-N7-O8 -82°   0.000
2          C5-C6-N7-O8 10°    0.204
3          C5-C6-N7-O8 -177°  0.265